# Conformers, computed (isolated molecules, atoms numbered as in the SMILES, hydrogens last, ±0.1 kcal/mol)

## NC[C@]12CCC[C@@H]1C[C@H](CO)CC2

| conformer | shape | ΔE (kcal/mol) |
| --- | --- | --- |
| 1 | H14-N1-C2-C3 -75°; N1-C2-C3-C4 -70°; C8-C9-C10-O11 61°; C9-C10-O11-H30 -64°; C2 on C3 axial; C4 on C3 equatorial; C6 on C7 equatorial; C10 on C9 equatorial | 0.00 |
| 2 | H14-N1-C2-C3 -176°; N1-C2-C3-C4 -73°; C8-C9-C10-O11 172°; C9-C10-O11-H30 65°; C2 on C3 axial; C4 on C3 equatorial; C6 on C7 equatorial; C10 on C9 equatorial | 0.14 |
| 3 | H14-N1-C2-C3 57°; N1-C2-C3-C4 -71°; C8-C9-C10-O11 60°; C9-C10-O11-H30 -178°; C2 on C3 axial; C4 on C3 equatorial; C6 on C7 equatorial; C10 on C9 equatorial | 0.17 |
| 4 | H14-N1-C2-C3 -67°; N1-C2-C3-C4 48°; C8-C9-C10-O11 173°; C9-C10-O11-H30 180°; C2 on C3 axial; C4 on C3 equatorial; C6 on C7 equatorial; C10 on C9 equatorial | 2.32 |
| 5 | H14-N1-C2-C3 175°; N1-C2-C3-C4 48°; C8-C9-C10-O11 -63°; C9-C10-O11-H30 178°; C2 on C3 axial; C4 on C3 equatorial; C6 on C7 equatorial; C10 on C9 equatorial | 2.37 |

## NC[C@]12CCC[C@@H]1C[C@@H](CO)CC2

| conformer | shape | ΔE (kcal/mol) |
| --- | --- | --- |
| 1 | H14-N1-C2-C3 -74°; N1-C2-C3-C4 -70°; C8-C9-C10-O11 -58°; C9-C10-O11-H30 -62°; C2 on C3 axial; C4 on C3 equatorial; C6 on C7 equatorial; C10 on C9 axial | 0.00 |
| 2 | H14-N1-C2-C3 -74°; N1-C2-C3-C4 -70°; C8-C9-C10-O11 -59°; C9-C10-O11-H30 180°; C2 on C3 axial; C4 on C3 equatorial; C6 on C7 equatorial; C10 on C9 axial | 0.08 |
| 3 | H14-N1-C2-C3 177°; N1-C2-C3-C4 47°; C8-C9-C10-O11 -173°; C9-C10-O11-H30 62°; C2 on C3 axial; C4 on C3 equatorial; C6 on C7 equatorial; C10 on C9 axial | 2.27 |
| 4 | H14-N1-C2-C3 176°; N1-C2-C3-C4 46°; C8-C9-C10-O11 -171°; C9-C10-O11-H30 -175°; C2 on C3 axial; C4 on C3 equatorial; C6 on C7 equatorial; C10 on C9 axial | 2.42 |
| 5 | H14-N1-C2-C3 73°; N1-C2-C3-C4 -65°; C8-C9-C10-O11 62°; C9-C10-O11-H30 66° | 3.60 |

## CN[C@]1(C(C)=O)NC[C@H](C)C[C@]1(C(F)F)N(C)C

| conformer | shape | ΔE (kcal/mol) |
| --- | --- | --- |
| 1 | C1-N2-C3-C4 56°; N2-C3-C4-C5 50°; C11-C12-C13-F14 172°; C11-C12-N16-C17 18°; N2 on C3 axial; C4 on C3 equatorial; C10 on C9 equatorial; C13 on C12 axial; N16 on C12 equatorial | 0.00 |
| 2 | C1-N2-C3-C4 64°; N2-C3-C4-C5 -131°; C11-C12-C13-F14 174°; C11-C12-N16-C17 153°; N2 on C3 axial; C4 on C3 equatorial; C10 on C9 equatorial; C13 on C12 axial; N16 on C12 equatorial | 2.11 |
| 3 | C1-N2-C3-C4 55°; N2-C3-C4-C5 51°; C11-C12-C13-F14 37°; C11-C12-N16-C17 20°; N2 on C3 axial; C4 on C3 equatorial; C10 on C9 equatorial; C13 on C12 axial; N16 on C12 equatorial | 5.87 |
| 4 | C1-N2-C3-C4 145°; N2-C3-C4-C5 55°; C11-C12-C13-F14 -165°; C11-C12-N16-C17 -45°; N2 on C3 axial; C4 on C3 equatorial; C10 on C9 equatorial; C13 on C12 axial; N16 on C12 equatorial | 7.83 |
| 5 | C1-N2-C3-C4 -45°; N2-C3-C4-C5 -89°; C11-C12-C13-F14 -41°; C11-C12-N16-C17 85° | 9.31 |

## CN[C@]1(C(C)=O)NC[C@H](C)C[C@@]1(C(F)F)N(C)C

| conformer | shape | ΔE (kcal/mol) |
| --- | --- | --- |
| 1 | C1-N2-C3-C4 58°; N2-C3-C4-C5 -129°; C11-C12-C13-F14 66°; C11-C12-N16-C17 -32°; N2 on C3 axial; C4 on C3 equatorial; C10 on C9 equatorial; C13 on C12 equatorial; N16 on C12 axial | 0.00 |
| 2 | C1-N2-C3-C4 67°; N2-C3-C4-C5 -150°; C11-C12-C13-F14 -169°; C11-C12-N16-C17 -29°; N2 on C3 axial; C4 on C3 equatorial; C10 on C9 equatorial; C13 on C12 equatorial; N16 on C12 axial | 2.05 |
| 3 | C1-N2-C3-C4 62°; N2-C3-C4-C5 -141°; C11-C12-C13-F14 -49°; C11-C12-N16-C17 -27°; N2 on C3 axial; C4 on C3 equatorial; C10 on C9 equatorial; C13 on C12 equatorial; N16 on C12 axial | 3.43 |
| 4 | C1-N2-C3-C4 70°; N2-C3-C4-C5 -144°; C11-C12-C13-F14 56°; C11-C12-N16-C17 37°; N2 on C3 axial; C4 on C3 equatorial; C10 on C9 equatorial; C13 on C12 equatorial; N16 on C12 axial | 8.01 |
| 5 | C1-N2-C3-C4 65°; N2-C3-C4-C5 -154°; C11-C12-C13-F14 -178°; C11-C12-N16-C17 47°; N2 on C3 axial; C4 on C3 equatorial; C10 on C9 equatorial; C13 on C12 equatorial; N16 on C12 axial | 8.89 |

## CN[C@]1(C(C)=O)NC[C@@H](C)C[C@]1(C(F)F)N(C)C

| conformer | shape | ΔE (kcal/mol) |
| --- | --- | --- |
| 1 | C1-N2-C3-C4 70°; N2-C3-C4-C5 -126°; C11-C12-C13-F14 -56°; C11-C12-N16-C17 165° | 0.00 |
| 2 | C1-N2-C3-C4 -72°; N2-C3-C4-C5 -26°; C11-C12-C13-F14 -170°; C11-C12-N16-C17 -51°; N2 on C3 equatorial; C4 on C3 axial; C10 on C9 equatorial; C13 on C12 equatorial; N16 on C12 axial | 1.00 |
| 3 | C1-N2-C3-C4 74°; N2-C3-C4-C5 26°; C11-C12-C13-F14 178°; C11-C12-N16-C17 165° | 2.46 |
| 4 | C1-N2-C3-C4 58°; N2-C3-C4-C5 55°; C11-C12-C13-F14 64°; C11-C12-N16-C17 -38° | 2.68 |
| 5 | C1-N2-C3-C4 70°; N2-C3-C4-C5 -156°; C11-C12-C13-F14 -166°; C11-C12-N16-C17 62°; N2 on C3 axial; C4 on C3 equatorial; C10 on C9 axial; C13 on C12 axial; N16 on C12 equatorial | 2.85 |

## CN[C@]1(C(C)=O)NC[C@@H](C)C[C@@]1(C(F)F)N(C)C

| conformer | shape | ΔE (kcal/mol) |
| --- | --- | --- |
| 1 | C1-N2-C3-C4 61°; N2-C3-C4-C5 53°; C11-C12-C13-F14 55°; C11-C12-N16-C17 47° | 0.00 |
| 2 | C1-N2-C3-C4 139°; N2-C3-C4-C5 -173°; C11-C12-C13-F14 62°; C11-C12-N16-C17 -34°; hydrogen bond N2-H···O6 1.97 Å | 0.27 |
| 3 | C1-N2-C3-C4 67°; N2-C3-C4-C5 27°; C11-C12-C13-F14 62°; C11-C12-N16-C17 -33°; N2 on C3 equatorial; C4 on C3 axial; C10 on C9 equatorial; C13 on C12 axial; N16 on C12 equatorial | 1.50 |
| 4 | C1-N2-C3-C4 64°; N2-C3-C4-C5 51°; C11-C12-C13-F14 -54°; C11-C12-N16-C17 43° | 2.66 |
| 5 | C1-N2-C3-C4 170°; N2-C3-C4-C5 25°; C11-C12-C13-F14 47°; C11-C12-N16-C17 -34°; N2 on C3 equatorial; C4 on C3 axial; C10 on C9 equatorial; C13 on C12 axial; N16 on C12 equatorial | 4.24 |